**Isomers of C12H14O3S, calculated (isolated molecules, 298.15 K, machine-learned potential, ±0.011 eV)**

isomer,relative enthalpy (eV)
CS(=O)(=O)CC(=O)/C=C\Cc1ccccc1,0.082
CS(=O)(=O)CC(=O)/C=C/Cc1ccccc1,0.000